# Conformers (calculated, gas phase, atoms numbered as in the SMILES, hydrogens last, machine-learned potential, ±0.1 kcal/mol)

## CC(C)[C@H]1CC[C@@H](Cl)CC[C@H]2N[C@@H]21

| conformer | shape | energy above the lowest (kcal/mol) |
| --- | --- | --- |
| 1 | C1-C2-C4-C5 163° | 0.00 |
| 2 | C1-C2-C4-C5 56° | 0.02 |
| 3 | C1-C2-C4-C5 -177° | 1.76 |
| 4 | C1-C2-C4-C5 -61° | 1.89 |
| 5 | C1-C2-C4-C5 73° | 2.75 |

## CC(C)[C@H]1CC[C@@H](Cl)CC[C@@H]2N[C@H]21

| conformer | shape | energy above the lowest (kcal/mol) |
| --- | --- | --- |
| 1 | C1-C2-C4-C5 169° | 0.00 |
| 2 | C1-C2-C4-C5 47° | 0.25 |

## CC(C)[C@H]1CC[C@H](Cl)N1[C@@H](OC(N)=O)[C@@]1(C(F)(F)F)CCCS1

| conformer | shape | energy above the lowest (kcal/mol) |
| --- | --- | --- |
| 1 | C1-C2-C4-C5 70°; C7-N9-C10-O11 -70°; N9-C10-O11-C12 -100°; C10-O11-C12-N13 -180°; O11-C12-N13-H38 -169° | 0.00 |
| 2 | C1-C2-C4-C5 172°; C7-N9-C10-O11 -61°; N9-C10-O11-C12 -98°; C10-O11-C12-N13 169°; O11-C12-N13-H38 -169° | 1.14 |
| 3 | C1-C2-C4-C5 72°; C7-N9-C10-O11 -37°; N9-C10-O11-C12 -88°; C10-O11-C12-N13 179°; O11-C12-N13-H38 -166° | 2.26 |
| 4 | C1-C2-C4-C5 70°; C7-N9-C10-O11 -63°; N9-C10-O11-C12 -100°; C10-O11-C12-N13 171°; O11-C12-N13-H38 -21° | 2.57 |
| 5 | C1-C2-C4-C5 -165°; C7-N9-C10-O11 -68°; N9-C10-O11-C12 -108°; C10-O11-C12-N13 175°; O11-C12-N13-H38 -169° | 2.84 |